Effects of one substituent, computed (isolated molecules, 298.15 K, machine-learned potential, ±0.5 kcal/mol)

**Bond dissociation enthalpy**

substituent: molecule | product | bond dissociation enthalpy (kcal/mol)
hydroxy: Oc1ccccc1C(F)(F)F | Oc1cc[c]cc1C(F)(F)F + [H] | 114.3
H: FC(F)(F)c1ccccc1 (trifluoromethylbenzene) | FC(F)(F)c1c[c]ccc1 + [H] | 113.3
mercapto: FC(F)(F)c1ccccc1S | FC(F)(F)c1c[c]ccc1S + [H] | 114.0
carboxy: O=C(O)c1ccccc1C(F)(F)F | O=C(O)c1cc[c]cc1C(F)(F)F + [H] | 113.5
isopropyl: CC(C)c1ccccc1C(F)(F)F | CC(C)c1cc[c]cc1C(F)(F)F + [H] | 113.5

methylsulfonyl: CC(=O)OC(CC#N)CS(C)(=O)=O | [CH2]C(=O)OC(CC#N)CS(C)(=O)=O + [H] | 98.6
dimethylamino: CC(=O)OC(CC#N)CN(C)C | [CH2]C(=O)OC(CC#N)CN(C)C + [H] | 98.6
H: CC(=O)OC(C)CC#N | [CH2]C(=O)OC(C)CC#N + [H] | 98.6
methoxymethyl: COCCC(CC#N)OC(C)=O | [CH2]C(=O)OC(CC#N)CCOC + [H] | 99.1
methoxycarbonyl: COC(=O)CC(CC#N)OC(C)=O | [CH2]C(=O)OC(CC#N)CC(=O)OC + [H] | 98.6

**Proton affinity**

substituent: molecule | product | proton affinity (kcal/mol)
amino: Nc1ccnc(F)n1 | Nc1ccnc(F)[nH+]1 | 209.0
acetyl: CC(=O)c1ccnc(F)n1 | CC(=O)c1ccnc(F)[nH+]1 | 204.2
benzyl: Fc1nccc(Cc2ccccc2)n1 | Fc1nccc(Cc2ccccc2)[nH+]1 | 214.6
aminomethyl: NCc1ccnc(F)n1 | NCc1ccnc(F)[nH+]1 | 216.2
methoxy: COc1ccnc(F)n1 | COc1ccnc(F)[nH+]1 | 205.5